Distorted molecules, calculated positions (bohr), displacements from the relaxed shape (bohr), forces (hartree/bohr, ±0.00018) and work on the way back, half of force times distance (hartree). Atoms in the order of the SMILES, hydrogens last

C[S@@](=O)[C@@H]1C(=O)OC[C@@H]1C(N)=O:

{"atoms": ["C", "S", "O", "C", "C", "O", "O", "C", "C", "C", "N", "O", "H", "H", "H", "H", "H", "H", "H", "H", "H"],
 "positions": [[5.104, 1.064, -1.682], [1.846, 1.538, -1.694], [0.101, 0.192, -3.726], [0.875, 0.209, 1.33], [1.87, -2.65, 1.342], [3.909, -3.169, 1.407], [0.228, -4.333, 1.084], [-2.356, -2.815, 0.504], [-1.714, -0.014, 1.923], [-3.508, 1.903, 1.413], [-4.223, 2.208, -1.444], [-4.527, 3.582, 2.549], [5.235, -0.923, -1.886], [5.69, 2.002, -3.622], [5.922, 1.815, -0.11], [1.925, 1.144, 3.131], [-3.636, -3.859, 1.382], [-2.756, -2.72, -1.201], [-2.228, -0.374, 3.869], [-3.168, 1.449, -2.728], [-5.103, 3.636, -2.065]],
 "displacements": [[0.083, -0.154, 0.061], [0.157, -0.195, -0.133], [-0.405, 0.01, -0.13], [-0.156, 0.131, -0.065], [-0.067, 0.003, 0.045], [-0.156, 0.213, -0.12], [0.264, -0.131, 0.17], [-0.015, -0.023, -0.108], [0.106, 0.215, 0.076], [0.038, -0.051, 0.326], [-0.022, 0.108, -0.056], [-0.199, 0.178, -0.139], [-0.185, -0.13, -0.056], [0.07, -0.169, -0.161], [0.0, -0.26, -0.005], [-0.08, 0.023, 0.254], [0.194, -0.024, -0.177], [-0.017, -0.074, 0.195], [-0.15, 0.03, -0.011], [-0.045, 0.2, -0.011], [0.066, -0.021, -0.179]],
 "forces": [[-0.0153, -0.019, -0.1036], [-0.0887, 0.04, -0.0167], [0.0618, 0.0065, 0.0382], [0.1012, -0.0102, 0.0517], [-0.1005, 0.0953, -0.0059], [0.2036, -0.033, 0.017], [-0.1402, -0.0058, -0.0291], [0.1103, 0.035, 0.1603], [-0.069, -0.0907, -0.0014], [-0.0714, 0.0985, -0.1578], [0.0335, -0.0714, 0.0913], [0.0117, -0.017, 0.0535], [0.022, -0.0197, 0.0019], [-0.007, -0.0158, 0.0439], [0.021, 0.0212, 0.0418], [-0.014, -0.0131, -0.0517], [-0.0562, -0.0404, 0.0471], [-0.0175, 0.0126, -0.1671], [0.0215, -0.0074, 0.014], [0.0265, -0.0218, -0.0252], [-0.0334, 0.0562, -0.0021]],
 "work": [[0.0023], [0.0098], [0.015], [0.0102], [-0.0034], [0.0204], [0.0206], [0.0099], [0.0135], [0.0296], [0.0068], [0.0064], [0.0008], [0.0024], [0.0029], [0.0062], [0.0091], [0.0166], [0.0018], [0.0026], [0.0015]]}

Sum of the work: 0.1850 hartree. Energy above the relaxed shape: 0.1885 hartree

N#CCCC(=O)C(=O)Cc1ccc(Cl)cc1:

{"atoms": ["N", "C", "C", "C", "C", "O", "C", "O", "C", "C", "C", "C", "C", "Cl", "C", "C", "H", "H", "H", "H", "H", "H", "H", "H", "H", "H"],
 "positions": [[-5.774, -2.058, -0.04], [-4.53, -3.35, -1.371], [-2.897, -4.906, -3.009], [-0.098, -4.117, -2.569], [0.43, -1.46, -3.331], [-0.912, -0.221, -4.677], [2.973, -0.267, -2.557], [4.878, -1.631, -2.443], [2.911, 2.405, -1.832], [1.532, 2.743, 0.713], [2.976, 2.6, 2.99], [1.738, 2.625, 5.357], [-0.84, 2.701, 5.315], [-2.336, 2.709, 8.278], [-2.237, 2.766, 3.144], [-0.992, 2.805, 0.85], [-3.133, -6.825, -2.511], [-3.332, -4.526, -4.889], [1.157, -5.369, -3.721], [0.492, -4.307, -0.591], [4.872, 3.179, -1.765], [1.799, 3.568, -3.32], [4.98, 2.535, 2.863], [2.877, 2.601, 6.97], [-4.272, 2.787, 3.272], [-2.155, 2.81, -0.857]],
 "displacements": [[-0.004, 0.034, 0.052], [-0.023, -0.037, 0.019], [-0.077, -0.083, -0.025], [-0.033, -0.022, -0.007], [-0.007, -0.051, 0.037], [0.092, -0.03, -0.02], [0.008, -0.012, -0.01], [0.067, -0.032, 0.015], [0.01, -0.099, 0.01], [-0.039, 0.062, 0.029], [0.008, 0.012, 0.073], [-0.036, 0.01, 0.106], [0.008, 0.003, -0.031], [0.012, 0.004, 0.027], [0.046, -0.002, -0.008], [0.068, 0.035, 0.023], [-0.023, -0.014, 0.028], [0.017, -0.008, 0.059], [-0.032, -0.042, -0.083], [0.013, -0.004, -0.007], [0.039, -0.009, -0.044], [-0.061, 0.022, -0.042], [-0.03, 0.037, 0.034], [0.024, 0.039, -0.013], [0.047, -0.009, 0.019], [0.02, -0.009, 0.026]],
 "forces": [[0.03, -0.0308, -0.0312], [-0.0293, 0.0275, 0.0269], [0.0252, 0.031, 0.0381], [0.0023, -0.0192, -0.0014], [0.0173, 0.0052, -0.0037], [-0.0159, 0.0061, -0.0087], [0.0274, -0.0459, 0.0111], [-0.0333, 0.0233, -0.0052], [-0.0086, 0.057, -0.0134], [0.0683, -0.0167, 0.0056], [-0.0329, 0.0054, -0.0037], [0.0251, 0.0008, -0.0563], [-0.0136, 0.0001, 0.0337], [-0.0014, -0.0001, -0.0075], [-0.0124, 0.0026, 0.0037], [-0.0511, 0.0001, -0.0152], [-0.0037, -0.021, 0.001], [-0.0117, 0.0018, -0.0327], [-0.0074, 0.0095, 0.0103], [-0.0026, -0.0042, -0.0039], [-0.0156, -0.0084, 0.0014], [0.0184, -0.0218, 0.0219], [0.0131, -0.0015, 0.0014], [0.0073, -0.0011, 0.0261], [-0.0003, -0.0004, -0.0025], [0.0054, 0.0009, 0.0042]],
 "work": [[0.0014], [-0.0001], [0.0027], [-0.0002], [0.0003], [0.0007], [-0.0003], [0.0015], [0.0029], [0.0018], [0.0002], [0.0034], [0.0006], [0.0001], [0.0003], [0.0019], [-0.0002], [0.0011], [0.0005], [0.0], [0.0003], [0.0013], [0.0002], [0.0001], [0.0], [-0.0001]]}

Sum of the work: 0.0205 hartree. Energy above the relaxed shape: 0.0204 hartree

N#C[C@@H]1C=CC1:

{"atoms": ["N", "C", "C", "C", "C", "C", "H", "H", "H", "H", "H"],
 "positions": [[-2.631, 2.094, 4.136], [-2.048, 1.326, 2.237], [-0.851, 1.056, -0.124], [-1.056, -1.816, -0.9], [1.427, -1.848, -1.134], [1.832, 0.727, -0.387], [-1.976, 2.094, -1.29], [-2.512, -3.152, -1.113], [2.56, -3.445, -1.377], [2.577, 1.934, -1.572], [2.716, 1.217, 1.766]],
 "displacements": [[0.177, 0.126, -0.276], [0.004, -0.198, -0.174], [0.223, 0.118, -0.026], [0.031, 0.015, -0.037], [-0.001, 0.115, -0.041], [-0.049, -0.02, -0.081], [-0.058, -0.126, 0.179], [0.115, -0.01, 0.005], [-0.143, 0.009, 0.269], [-0.126, -0.054, 0.151], [-0.135, 0.215, 0.278]],
 "forces": [[-0.0313, 0.017, 0.0722], [0.0325, 0.006, -0.024], [-0.0809, -0.0699, 0.0017], [0.0043, 0.032, -0.0026], [0.003, -0.0415, 0.0034], [0.0449, 0.0031, 0.1272], [-0.0161, 0.0402, -0.0444], [-0.0163, -0.0105, -0.0006], [0.0249, -0.0162, -0.0098], [0.0473, 0.0604, -0.0629], [-0.0122, -0.0207, -0.0601]],
 "work": [[0.0117], [-0.0016], [0.0132], [-0.0004], [0.0025], [0.0063], [0.006], [0.0009], [0.0032], [0.0094], [0.0098]]}

Sum of the work: 0.0609 hartree. Energy above the relaxed shape: 0.0626 hartree